**Calculated conformers (gas phase, atoms numbered as in the SMILES, hydrogens last, ±0.4 kJ/mol)**

C=C(C)C/C(=N/O)C(=C)C

conformer: shape | ΔE (kJ/mol)
1: C1-C2-C4-C5 108°; C2-C4-C5-N6 112°; C5-N6-O7-H18 -179°; C4-C5-C8-C9 -69° | 0.0
2: C1-C2-C4-C5 123°; C2-C4-C5-N6 120°; C5-N6-O7-H18 -175°; C4-C5-C8-C9 132° | 2.3
3: C1-C2-C4-C5 118°; C2-C4-C5-N6 109°; C5-N6-O7-H18 -180°; C4-C5-C8-C9 70° | 2.3
4: C1-C2-C4-C5 88°; C2-C4-C5-N6 -116°; C5-N6-O7-H18 179°; C4-C5-C8-C9 71° | 6.0

C=C(C)C/C(=N\O)C(=C)C

1: C1-C2-C4-C5 -128°; C2-C4-C5-N6 -100°; C5-N6-O7-H18 -178°; C4-C5-C8-C9 -3° | 0.0
2: C1-C2-C4-C5 2°; C2-C4-C5-N6 -92°; C5-N6-O7-H18 -179°; C4-C5-C8-C9 -7° | 1.0
3: C1-C2-C4-C5 113°; C2-C4-C5-N6 -83°; C5-N6-O7-H18 -179°; C4-C5-C8-C9 0° | 4.8

C=C(C)C/C(=N/O)C(C)=O

1: C1-C2-C4-C5 -106°; C2-C4-C5-N6 -115°; C5-N6-O7-H18 177°; C4-C5-C8-C9 -113° | 0.0
2: C1-C2-C4-C5 103°; C2-C4-C5-N6 113°; C5-N6-O7-H18 -177°; C4-C5-C8-C9 122° | 0.7
3: C1-C2-C4-C5 -19°; C2-C4-C5-N6 112°; C5-N6-O7-H18 -179°; C4-C5-C8-C9 142° | 1.7
4: C1-C2-C4-C5 -119°; C2-C4-C5-N6 104°; C5-N6-O7-H18 -179°; C4-C5-C8-C9 140° | 4.9
5: C1-C2-C4-C5 125°; C2-C4-C5-N6 120°; C5-N6-O7-H18 179°; C4-C5-C8-C9 -102° | 5.1